Calculated reaction energies (gas phase, 298.15 K, ±0.03 eV)

| reaction | type | ΔH (eV) | ΔG (eV) |
| --- | --- | --- | --- |
| ClC1CCCN1 + chlorine, ClCl -> ClC1CCNC1Cl + hydrogen chloride, Cl | chlorination of a saturated carbon | -1.266 | -1.243 |
| CC(C)(C)N1CCC(C(=O)OCCN)N1 + chlorine, ClCl -> CC(C)(C)N1CCC(C(=O)OC(Cl)CN)N1 + hydrogen chloride, Cl | chlorination of a saturated carbon | -1.322 | -1.277 |